## Deprotonation enthalpies, calculated (isolated molecules, 298.15 K, machine-learned potential, ±0.5 kcal/mol)

### CC(=O)OCC(C)O[N+](=O)[O-]

| ion formed | atom | deprotonation enthalpy (kcal/mol) |
| --- | --- | --- |
| [CH2-]C(=O)OCC(C)O[N+](=O)[O-] | C | 362.4 |

### C#Cn1cnc(OC(F)(F)F)c1

| ion formed | atom | deprotonation enthalpy (kcal/mol) |
| --- | --- | --- |
| [C-]#Cn1cnc(OC(F)(F)F)c1 | C | 356.7 |

### C=CC(OC(=O)CCC)C(F)(F)F

| ion formed | atom | deprotonation enthalpy (kcal/mol) |
| --- | --- | --- |
| C=CC(OC(=O)[CH-]CC)C(F)(F)F | C | 359.5 |

### CC(=O)Nc1ccc(N)[nH]1

| ion formed | atom | deprotonation enthalpy (kcal/mol) |
| --- | --- | --- |
| CC(=O)Nc1ccc(N)[n-]1 | N | 346.1 |
| CC(=O)[N-]c1ccc(N)[nH]1 | N | 346.2 |
| [CH2-]C(=O)Nc1ccc(N)[nH]1 | C | 366.5 |
| CC(=O)Nc1ccc([NH-])[nH]1 | N | 369.0 |

### C#CCS(=O)(=O)NCOC(C)=O

| ion formed | atom | deprotonation enthalpy (kcal/mol) |
| --- | --- | --- |
| C#CCS(=O)(=O)[N-]COC(C)=O | N | 337.6 |
| C#C[CH-]S(=O)(=O)NCOC(C)=O | C | 347.2 |
| C#CCS(=O)(=O)NCOC([CH2-])=O | C | 355.4 |
| [C-]#CCS(=O)(=O)NCOC(C)=O | C | 358.7 |

### C#CCCSCF

| ion formed | atom | deprotonation enthalpy (kcal/mol) |
| --- | --- | --- |
| [C-]#CCCSCF | C | 372.2 |

### CC(C)COC(=O)CC(=O)O

| ion formed | atom | deprotonation enthalpy (kcal/mol) |
| --- | --- | --- |
| CC(C)COC(=O)[CH-]C(=O)O | C | 335.0 |
| CC(C)COC(=O)CC(=O)[O-] | O | 335.1 |